**Reaction enthalpies from bond strengths (calculated, isolated molecules, 298.15 K, bond dissociation enthalpies in kcal/mol, machine-learned potential, ±0.5 kcal/mol)**

CC(C)(C)c1ccccc1O + methane (C) → COc1ccccc1C(C)(C)C + hydrogen ([H][H])
Broken: O-H in CC(C)(C)c1ccccc1O 85.0, C-H in methane (C) 104.7
Formed: O-C in COc1ccccc1C(C)(C)C 61.9, H-H in hydrogen ([H][H]) 104.1
ΔH = 189.7 - 166.0 = 23.7 kcal/mol

Fc1ccc2ccoc2c1 + hydrogen bromide (Br) → Brc1ccc2ccoc2c1 + hydrogen fluoride (F)
Broken: C-F in Fc1ccc2ccoc2c1 126.1, Br-H in hydrogen bromide (Br) 87.2
Formed: C-Br in Brc1ccc2ccoc2c1 82.0, F-H in hydrogen fluoride (F) 136.3
ΔH = 213.3 - 218.3 = -5.0 kcal/mol